Geometry, computed (isolated molecules, Å, at the energy minimum)

21
C9H10ClN
H 2.9751 -1.9679 -0.1452
C 0.0433 -0.3336 0.4040
H -1.3372 -0.8203 1.9740
N -0.4732 1.3246 -1.4263
C 1.5845 -2.4116 1.4215
C -0.1961 2.1631 -0.2708
C 1.2596 -0.6672 -0.1904
Cl 2.5500 -3.7016 2.0590
H -1.8215 0.7675 0.1766
H -2.0281 0.8532 -2.7296
H -0.8514 3.0084 -0.0951
H 0.8500 2.3160 -0.0446
H 1.5861 -0.1148 -1.0606
C 0.3737 -2.1035 2.0244
C -0.7723 0.7977 -0.1013
H -2.4381 2.1353 -1.5710
C -0.3910 -1.0638 1.5082
C -1.6395 1.7200 -2.1986
C 2.0336 -1.7045 0.3136
H -1.3453 2.4723 -2.9281
H 0.0379 -2.6693 2.8805
SMILES: C[N@@]1C[C@@H]1c1ccc(Cl)cc1

21
C9H10ClN
H -0.8460 -1.5883 0.8992
C -0.9878 1.3150 -1.9413
N -0.1715 -0.1668 2.3577
H -1.3982 -1.8222 2.5690
C 0.7373 -0.3360 -2.3124
H -1.2115 1.9855 0.0774
C -1.1692 -1.0756 1.8111
H 1.3647 -1.4877 1.5723
C 1.0449 -0.3067 -0.9553
C 1.2119 -0.5666 2.1233
H 0.8835 1.5753 1.7397
C -0.2803 0.4745 -2.7919
C 0.6418 0.5822 1.3808
C -0.6656 1.3331 -0.5916
H -1.7735 1.9419 -2.3356
H 1.8993 -0.3957 2.9391
Cl -0.6743 0.4451 -4.4775
H -2.0781 -0.5192 1.5878
H 1.2809 -0.9762 -2.9911
H 1.8443 -0.9316 -0.5827
C 0.3473 0.5199 -0.0779
SMILES: C[N@@]1C[C@H]1c1ccc(Cl)cc1

27
C11H13NO2
H -1.1076 2.0830 -1.8250
C 0.8910 0.1702 -2.7496
C 3.0053 -2.5703 0.6476
N 0.4820 0.8059 -1.5145
C -2.1869 0.9918 2.7122
C -0.6599 1.7468 1.0054
H 0.2233 2.2966 0.7100
H 1.8770 0.4393 -3.0985
O 3.0704 -0.4026 -0.8252
H 3.8219 -2.7686 -0.0416
C 2.0309 -1.0054 -0.7765
H -2.4953 0.9686 3.7478
H 3.3168 -1.8101 1.3587
C -0.9470 1.0889 -1.4033
H -3.0650 -0.2289 -0.3236
H -0.4928 2.2599 3.0781
O 1.8464 -2.1317 -0.0693
H -1.5484 0.3798 -1.9883
C -2.5048 0.3224 0.4210
H 2.7052 -3.4766 1.1602
C -2.9091 0.2936 1.7534
H -3.7810 -0.2776 2.0394
C -1.0597 1.7173 2.3347
C 0.7849 -0.6257 -1.4961
H 0.1334 -0.0084 -3.5032
H -0.0476 -1.3088 -1.3895
C -1.3835 1.0507 0.0358
SMILES: COC(=O)[C@@H]1C[N@@]1Cc1ccccc1

27
C11H13NO2
N -1.9592 -1.0646 -0.1218
C -1.1912 1.4986 1.0486
H 1.3268 3.6651 1.7284
H 3.0518 -2.2032 -0.5290
C -0.8828 -2.0171 0.1998
H -1.6949 -2.4368 -1.7853
H -1.0888 -0.2281 -1.8862
H -0.9003 -2.3662 1.2211
C 2.7195 -1.4652 0.1958
H 2.0226 2.9387 -0.5330
C 1.1226 2.5383 -0.0871
H -2.0857 1.0810 1.4903
H 3.3286 -1.5009 1.0914
O 0.7506 -1.6431 -1.5245
C -0.8054 1.0837 -0.2273
H -2.5804 0.5070 -1.2858
C 0.7323 2.9465 1.1822
C -0.4267 2.4226 1.7491
C -1.9769 -2.3747 -0.7410
H -0.7327 2.7342 2.7380
H 2.7550 -0.4757 -0.2537
C 0.4797 -1.7928 -0.3571
H 0.6726 1.2721 -1.7654
C -1.6256 0.0733 -0.9838
C 0.3585 1.6066 -0.7853
O 1.3855 -1.7544 0.6281
H -2.7554 -3.0448 -0.4066
SMILES: COC(=O)[C@@H]1C[N@]1Cc1ccccc1